## Reaction enthalpies from bond strengths (calculated, isolated molecules, 298.15 K, bond dissociation enthalpies in kJ/mol, from a machine-learned potential, ±3 kJ/mol)

CC(=O)NC(C#N)NC(=O)c1ccccc1 + F -> N#CC(F)NC(=O)c1ccccc1 + CC(N)=O; broken C-N in CC(=O)NC(C#N)NC(=O)c1ccccc1 337.8, F-H in F 570.3; formed C-F in N#CC(F)NC(=O)c1ccccc1 403.6, N-H in CC(N)=O 466.9; ΔH 908.1 - 870.5 = 37.6 kJ/mol